**Conformers (computed, gas phase, atoms numbered as in the SMILES, hydrogens last, machine-learned potential, ±0.4 kJ/mol)**

**COc1ncc(Cl)c(S(=O)(=O)c2ccc3ccccc3c2)n1**

conformer: shape | relative energy (kJ/mol)
1: C1-O2-C3-N4 -180°; C6-C8-S9-O10 -66°; C8-S9-C12-C13 84° | 0.00
2: C1-O2-C3-N4 -179°; C6-C8-S9-O10 66°; C8-S9-C12-C13 86° | 0.02
3: C1-O2-C3-N4 0°; C6-C8-S9-O10 -65°; C8-S9-C12-C13 83° | 2.72
4: C1-O2-C3-N4 0°; C6-C8-S9-O10 67°; C8-S9-C12-C13 -81° | 2.82
5: C1-O2-C3-N4 179°; C6-C8-S9-O10 -176°; C8-S9-C12-C13 74° | 4.20

**COc1ncc(Cl)nn1**

conformer: shape; relative energy (kJ/mol)
1: C1-O2-C3-N4 180°; 0.00
2: C1-O2-C3-N4 0°; 5.53

**COc1ncc(F)c(Cl)n1**

1: C1-O2-C3-N4 -180°; 0.00
2: C1-O2-C3-N4 -1°; 0.03